Calculated bonds broken and formed (isolated molecules, 298.15 K, bond dissociation enthalpies in kJ/mol, ±1.8 kJ/mol)

OCC([SiH3])Br + [H][H] (hydrogen) → [SiH3]CBr + CO (methanol); broken C-C in OCC([SiH3])Br 348.2, H-H in [H][H] (hydrogen) 435.4; formed C-H in [SiH3]CBr 401.4, C-H in CO (methanol) 401.6; ΔH 783.6 - 803.0 = -19.4 kJ/mol

C=CC(C)(C)C + OO (hydrogen peroxide) → C=CO (vinyl alcohol) + CC(C)(C)O (tert-butanol); broken C-C in C=CC(C)(C)C 407.6, O-O in OO (hydrogen peroxide) 209.5; formed C-O in C=CO (vinyl alcohol) 458.8, C-O in CC(C)(C)O (tert-butanol) 402.1; ΔH 617.1 - 860.9 = -243.8 kJ/mol

C=NCC=O + S (hydrogen sulfide) → O=CCS + C=N; broken C-N in C=NCC=O 271.8, S-H in S (hydrogen sulfide) 380.5; formed C-S in O=CCS 280.8, N-H in C=N 367.5; ΔH 652.3 - 648.3 = 4.0 kJ/mol

CC#CCOC=O + OO (hydrogen peroxide) → O (water) + O=COCC#CCO; broken H-C in CC#CCOC=O 382.8, O-O in OO (hydrogen peroxide) 209.5; formed H-O in O (water) 496.4, C-O in O=COCC#CCO 338.5; ΔH 592.3 - 834.9 = -242.6 kJ/mol